# Conformers, calculated (gas phase, atoms numbered as in the SMILES, hydrogens last, ±0.1 kcal/mol)

## C#CCC/C(=N\C)N(C)C

conformer,shape,relative energy (kcal/mol)
1,C2-C3-C4-C5 -179°; C3-C4-C5-N6 -106°; C4-C5-N8-C9 178°,0.00
2,C2-C3-C4-C5 -179°; C3-C4-C5-N6 87°; C4-C5-N8-C9 178°,0.00
3,C2-C3-C4-C5 62°; C3-C4-C5-N6 -114°; C4-C5-N8-C9 42°,0.46

## C#CCC/C(=N/C)c1ccc(OC)cc1

conformer,shape,relative energy (kcal/mol)
1,C2-C3-C4-C5 59°; C3-C4-C5-N6 -123°; C4-C5-C8-C9 -115°; C10-C11-O12-C13 0°,0.00
2,C2-C3-C4-C5 -58°; C3-C4-C5-N6 122°; C4-C5-C8-C9 -64°; C10-C11-O12-C13 0°,0.09
3,C2-C3-C4-C5 -180°; C3-C4-C5-N6 -115°; C4-C5-C8-C9 -121°; C10-C11-O12-C13 0°,0.21
4,C2-C3-C4-C5 -68°; C3-C4-C5-N6 -44°; C4-C5-C8-C9 -56°; C10-C11-O12-C13 -1°,0.25
5,C2-C3-C4-C5 68°; C3-C4-C5-N6 46°; C4-C5-C8-C9 -123°; C10-C11-O12-C13 0°,0.25

## C#CCC/C(C#CC)=N/C

conformer,shape,relative energy (kcal/mol)
1,C2-C3-C4-C5 -178°; C3-C4-C5-C6 64°,0.00
2,C2-C3-C4-C5 -60°; C3-C4-C5-C6 -55°,0.28
3,C2-C3-C4-C5 65°; C3-C4-C5-C6 -97°,1.57